Electron affinities of radicals (calculated, isolated molecules, 298.15 K, from a machine-learned potential, ±2 kJ/mol):

| radical | anion | electron affinity (kJ/mol) |
| --- | --- | --- |
| CC(O)C[CH]C#N | CC(O)C[CH-]C#N | 175 |
| [CH2]C(=O)C(C)(C)CN(C)C | [CH2-]C(=O)C(C)(C)CN(C)C | 192 |
| O=C([CH]F)CCC(=O)c1cccs1 | O=C([CH-]F)CCC(=O)c1cccs1 | 208 |
| CC#CC=NC(=O)[CH]c1ccc(OC)cc1 | CC#CC=NC(=O)[CH-]c1ccc(OC)cc1 | 216 |
| CC([O])CCC#N | CC([O-])CCC#N | 243 |
| [O]CC(O)CCc1ccccc1 | [O-]CC(O)CCc1ccccc1 | 243 |
| [O]C(CO)CCc1ccccc1 | [O-]C(CO)CCc1ccccc1 | 254 |
| O=C([CH]CC(=O)c1cccs1)CF | O=C([CH-]CC(=O)c1cccs1)CF | 257 |
| O=C(CF)C[CH]C(=O)c1cccs1 | O=C(CF)C[CH-]C(=O)c1cccs1 | 259 |